**Electron affinities of radicals (calculated, isolated molecules, 298.15 K, ±0.018 eV)**

radical,anion,electron affinity (eV)
CC(C[O])=[N+]=[N-],CC(C[O-])=[N+]=[N-],2.244